Conformers, computed (isolated molecules, atoms numbered as in the SMILES, hydrogens last, from a machine-learned potential, ±0.4 kJ/mol):

COc1cc(Cl)[nH]c1N(c1nnsn1)[P@@](C)[C@@H](C)C=O:

conformer: shape | relative energy (kJ/mol)
1: C1-O2-C3-C4 -146°; N7-C8-N9-C10 84°; C8-N9-C10-N11 -174°; C8-N9-P15-C16 0°; N9-P15-C17-C18 -176°; hydrogen bond N7-H···O20 2.07 Å | 0.00
2: C1-O2-C3-C4 -7°; N7-C8-N9-C10 100°; C8-N9-C10-N11 5°; C8-N9-P15-C16 7°; N9-P15-C17-C18 -151°; hydrogen bond N7-H···O20 2.16 Å | 4.41
3: C1-O2-C3-C4 4°; N7-C8-N9-C10 -92°; C8-N9-C10-N11 18°; C8-N9-P15-C16 -31°; N9-P15-C17-C18 63° | 8.18
4: C1-O2-C3-C4 -6°; N7-C8-N9-C10 94°; C8-N9-C10-N11 163°; C8-N9-P15-C16 159°; N9-P15-C17-C18 177° | 16.45

COc1cc(Cl)c(Cc2ccc3nnn(CCO)c3c2)c(NN)n1:

1: C1-O2-C3-C4 180°; C5-C7-C8-C9 107°; C7-C8-C9-C10 154°; N14-N15-C16-C17 -30°; N15-C16-C17-O18 71°; hydrogen bond O18-H···N14 2.11 Å | 0.00
2: C1-O2-C3-C4 177°; C5-C7-C8-C9 111°; C7-C8-C9-C10 161°; N14-N15-C16-C17 -98°; N15-C16-C17-O18 -68° | 4.29
3: C1-O2-C3-C4 -179°; C5-C7-C8-C9 103°; C7-C8-C9-C10 159°; N14-N15-C16-C17 -24°; N15-C16-C17-O18 70°; hydrogen bond O18-H···N14 2.11 Å | 4.73
4: C1-O2-C3-C4 -180°; C5-C7-C8-C9 109°; C7-C8-C9-C10 -52°; N14-N15-C16-C17 -94°; N15-C16-C17-O18 -177° | 10.00
5: C1-O2-C3-C4 1°; C5-C7-C8-C9 108°; C7-C8-C9-C10 158°; N14-N15-C16-C17 -98°; N15-C16-C17-O18 -176° | 18.33

COc1cc(Cl)ncc1/N=C(/C=N\O)n1ncnn1:

1: C1-O2-C3-C4 -2°; C8-C9-N10-C11 133°; N10-C11-C12-N13 139°; C12-N13-O14-H26 179°; N10-C11-N15-N16 -40° | 0.00
2: C1-O2-C3-C4 9°; C8-C9-N10-C11 -101°; N10-C11-C12-N13 135°; C12-N13-O14-H26 179°; N10-C11-N15-N16 141° | 7.31
3: C1-O2-C3-C4 6°; C8-C9-N10-C11 -107°; N10-C11-C12-N13 128°; C12-N13-O14-H26 178°; N10-C11-N15-N16 -27° | 8.49